## Vibrations (computed, gas phase, harmonic)

### C[Si](C)(C)C[C@@H](F)Cl, C5H12ClFSi

Vibrational wavenumbers, cm⁻¹: 40, 85, 109, 150, 160, 172, 184, 197, 213, 222, 252, 346, 391, 441, 622, 651, 680, 700, 707, 726, 738, 780, 828, 867, 882, 887, 1038, 1090, 1170, 1226, 1290, 1291, 1298, 1325, 1385, 1454, 1458, 1461, 1463, 1470, 1474, 1480, 3025, 3027, 3029, 3031, 3086, 3107, 3108, 3110, 3112, 3112, 3119, 3129
Zero-point energy: 421 kJ/mol
Entropy at 298.15 K (vibrations below 60 cm^-1 counted as 60): 446.9 J/(mol K)
Rotational constants (GHz): 2.019, 0.840, 0.740

### NCc1cccnn1, C5H7N3

Vibrational wavenumbers, cm⁻¹: 43, 162, 254, 259, 374, 417, 486, 610, 638, 763, 801, 814, 868, 965, 989, 1018, 1022, 1064, 1079, 1111, 1169, 1177, 1207, 1279, 1316, 1408, 1439, 1474, 1509, 1602, 1629, 1664, 3034, 3077, 3190, 3206, 3220, 3508, 3597
Zero-point energy: 320 kJ/mol
Entropy at 298.15 K (vibrations below 60 cm^-1 counted as 60): 348.8 J/(mol K)
Rotational constants (GHz): 5.044, 1.562, 1.237

### c1cc2c3c(nnc2cn1)CSCO3, C9H7N3OS

Vibrational wavenumbers, cm⁻¹: 70, 92, 152, 203, 216, 291, 320, 346, 423, 440, 466, 488, 523, 551, 619, 631, 684, 703, 755, 777, 803, 812, 845, 880, 901, 954, 961, 1000, 1002, 1039, 1061, 1101, 1171, 1185, 1222, 1234, 1275, 1288, 1295, 1339, 1353, 1405, 1437, 1444, 1467, 1485, 1521, 1583, 1620, 1657, 3050, 3056, 3130, 3162, 3181, 3193, 3221
Zero-point energy: 401 kJ/mol
Entropy at 298.15 K (vibrations below 60 cm^-1 counted as 60): 418.6 J/(mol K)
Rotational constants (GHz): 1.528, 0.442, 0.351

### NCC(=O)NCC(=O)O, C4H8N2O3

Vibrational wavenumbers, cm⁻¹: 62, 80, 120, 172, 210, 227, 271, 324, 448, 522, 562, 595, 636, 671, 771, 845, 868, 877, 915, 957, 1036, 1094, 1125, 1186, 1248, 1295, 1320, 1334, 1380, 1397, 1454, 1476, 1481, 1581, 1671, 1708, 1836, 3053, 3058, 3107, 3163, 3421, 3532, 3590, 3619
Zero-point energy: 361 kJ/mol
Entropy at 298.15 K (vibrations below 60 cm^-1 counted as 60): 397.4 J/(mol K)
Rotational constants (GHz): 3.451, 0.917, 0.799

### COC(=O)/C=C(/O)CC(F)(F)F, C6H7F3O3

Vibrational wavenumbers, cm⁻¹: 28, 47, 71, 115, 154, 161, 194, 240, 264, 321, 368, 385, 401, 419, 507, 544, 544, 563, 717, 759, 766, 855, 878, 902, 956, 971, 1063, 1102, 1182, 1186, 1201, 1223, 1272, 1291, 1302, 1357, 1390, 1436, 1480, 1482, 1497, 1508, 1734, 1763, 3066, 3070, 3148, 3153, 3181, 3219, 3829
Zero-point energy: 354 kJ/mol
Entropy at 298.15 K (vibrations below 60 cm^-1 counted as 60): 457.1 J/(mol K)
Rotational constants (GHz): 1.813, 0.475, 0.413